Reaction energies, calculated (gas phase, 298.15 K, machine-learned potential, ±0.7 kcal/mol)

| reaction | heat of reaction (kcal/mol) |
| --- | --- |
| CC(Cl)c1cc(OC(F)(F)F)on1 = C=Cc1cc(OC(F)(F)F)on1 + hydrogen chloride (Cl) | 13.4 |
| OCCc1cc(OC(F)(F)F)on1 = C=Cc1cc(OC(F)(F)F)on1 + water (O) | 8.7 |
| FC(F)(F)Oc1cc(CCCl)no1 = C=Cc1cc(OC(F)(F)F)on1 + hydrogen chloride (Cl) | 12.8 |
| CC(O)c1cc(OC(F)(F)F)on1 = C=Cc1cc(OC(F)(F)F)on1 + water (O) | 9.6 |